Conformers (computed, isolated molecules, atoms numbered as in the SMILES, hydrogens last, from a machine-learned potential, ±0.4 kJ/mol)

COC(=O)CC#CCCc1ccccc1:

conformer: shape, relative energy (kJ/mol)
1: C1-O2-C3-O4 -3°; O2-C3-C5-C6 -86°; C7-C8-C9-C10 60°; C8-C9-C10-C11 85°, 0.00
2: C1-O2-C3-O4 0°; O2-C3-C5-C6 -180°; C7-C8-C9-C10 -66°; C8-C9-C10-C11 88°, 0.79
3: C1-O2-C3-O4 0°; O2-C3-C5-C6 174°; C7-C8-C9-C10 -65°; C8-C9-C10-C11 -89°, 0.80
4: C1-O2-C3-O4 1°; O2-C3-C5-C6 52°; C7-C8-C9-C10 -65°; C8-C9-C10-C11 88°, 4.20
5: C1-O2-C3-O4 0°; O2-C3-C5-C6 179°; C7-C8-C9-C10 -180°; C8-C9-C10-C11 89°, 6.05

COC(=O)CC#CCN:

1: C1-O2-C3-O4 0°; O2-C3-C5-C6 180°; C7-C8-N9-H17 -58°, 0.00
2: C1-O2-C3-O4 1°; O2-C3-C5-C6 61°; C7-C8-N9-H17 57°, 2.10
3: C1-O2-C3-O4 1°; O2-C3-C5-C6 56°; C7-C8-N9-H17 60°, 2.15
4: C1-O2-C3-O4 1°; O2-C3-C5-C6 60°; C7-C8-N9-H17 -58°, 2.31
5: C1-O2-C3-O4 0°; O2-C3-C5-C6 -180°; C7-C8-N9-H17 -57°, 6.53